Conformers (calculated, isolated molecules, atoms numbered as in the SMILES, hydrogens last, machine-learned potential, ±0.1 kcal/mol)

O=[N+]([O-])[C@@H]1CCC[C@@H]1Cc1ccccc1:

{"conformer": "1", "shape": "O1-N2-C4-C5 33°; C7-C8-C9-C10 64°; C8-C9-C10-C11 77°", "delta_e_kcal_per_mol": 0.00}
{"conformer": "2", "shape": "O1-N2-C4-C5 36°; C7-C8-C9-C10 64°; C8-C9-C10-C11 -96°", "delta_e_kcal_per_mol": 0.00}
{"conformer": "3", "shape": "O1-N2-C4-C5 71°; C7-C8-C9-C10 177°; C8-C9-C10-C11 102°", "delta_e_kcal_per_mol": 0.15}
{"conformer": "4", "shape": "O1-N2-C4-C5 68°; C7-C8-C9-C10 177°; C8-C9-C10-C11 108°", "delta_e_kcal_per_mol": 0.35}
{"conformer": "5", "shape": "O1-N2-C4-C5 42°; C7-C8-C9-C10 -45°; C8-C9-C10-C11 78°", "delta_e_kcal_per_mol": 2.92}

O=[N+]([O-])[C@@H]1CCC[C@H]1Cc1ccccc1:

{"conformer": "1", "shape": "O1-N2-C4-C5 -143°; C7-C8-C9-C10 61°; C8-C9-C10-C11 92°", "delta_e_kcal_per_mol": 0.00}
{"conformer": "2", "shape": "O1-N2-C4-C5 -147°; C7-C8-C9-C10 -63°; C8-C9-C10-C11 100°", "delta_e_kcal_per_mol": 0.32}
{"conformer": "3", "shape": "O1-N2-C4-C5 52°; C7-C8-C9-C10 58°; C8-C9-C10-C11 86°", "delta_e_kcal_per_mol": 0.48}
{"conformer": "4", "shape": "O1-N2-C4-C5 66°; C7-C8-C9-C10 -179°; C8-C9-C10-C11 69°", "delta_e_kcal_per_mol": 0.58}
{"conformer": "5", "shape": "O1-N2-C4-C5 59°; C7-C8-C9-C10 -68°; C8-C9-C10-C11 108°", "delta_e_kcal_per_mol": 1.36}

C[Si](C)(C)[C@H]1C=C[C@H](CC(=O)O)C=C1:

{"conformer": "1", "shape": "C1-Si2-C5-C6 179°; C7-C8-C9-C10 169°; C8-C9-C10-O11 -15°; C9-C10-O12-H30 178°", "delta_e_kcal_per_mol": 0.00}
{"conformer": "2", "shape": "C1-Si2-C5-C6 -62°; C7-C8-C9-C10 61°; C8-C9-C10-O11 -116°; C9-C10-O12-H30 -179°", "delta_e_kcal_per_mol": 0.74}
{"conformer": "3", "shape": "C1-Si2-C5-C6 178°; C7-C8-C9-C10 -61°; C8-C9-C10-O11 87°; C9-C10-O12-H30 177°", "delta_e_kcal_per_mol": 1.44}

CCc1c(CCO)n[nH]c1S(=O)(=O)c1cc2cc(F)cnc2o1:

{"conformer": "1", "shape": "C1-C2-C3-C4 78°; C3-C4-C5-C6 160°; C4-C5-C6-O7 67°; C5-C6-O7-H33 -63°; N9-C10-S11-O12 141°; hydrogen bond O7-H···N8 2.12 Å", "delta_e_kcal_per_mol": 0.00}
{"conformer": "2", "shape": "C1-C2-C3-C4 70°; C3-C4-C5-C6 154°; C4-C5-C6-O7 68°; C5-C6-O7-H33 -61°; N9-C10-S11-O12 12°; hydrogen bond O7-H···N8 2.10 Å", "delta_e_kcal_per_mol": 0.02}
{"conformer": "3", "shape": "C1-C2-C3-C4 -86°; C3-C4-C5-C6 -169°; C4-C5-C6-O7 -65°; C5-C6-O7-H33 65°; N9-C10-S11-O12 14°; hydrogen bond O7-H···N8 2.14 Å", "delta_e_kcal_per_mol": 0.14}
{"conformer": "4", "shape": "C1-C2-C3-C4 -82°; C3-C4-C5-C6 163°; C4-C5-C6-O7 67°; C5-C6-O7-H33 -63°; N9-C10-S11-O12 -144°; hydrogen bond O7-H···N8 2.12 Å", "delta_e_kcal_per_mol": 0.16}

CC(=O)NCOC(=O)[C@@H]1CCCO[C@@H](NO)[C@@]1(F)C(N)=O:

{"conformer": "1", "shape": "C1-C2-N4-C5 -172°; C2-N4-C5-O6 90°; N4-C5-O6-C7 70°; C5-O6-C7-O8 -1°; O6-C7-C9-C10 -85°", "delta_e_kcal_per_mol": 0.00}
{"conformer": "2", "shape": "C1-C2-N4-C5 173°; C2-N4-C5-O6 -90°; N4-C5-O6-C7 -71°; C5-O6-C7-O8 9°; O6-C7-C9-C10 -159°; hydrogen bond N20-H···O13 2.22 Å", "delta_e_kcal_per_mol": 1.82}
{"conformer": "3", "shape": "C1-C2-N4-C5 174°; C2-N4-C5-O6 -87°; N4-C5-O6-C7 -178°; C5-O6-C7-O8 2°; O6-C7-C9-C10 -50°; hydrogen bond N15-H···O21 2.06 Å", "delta_e_kcal_per_mol": 2.45}
{"conformer": "4", "shape": "C1-C2-N4-C5 -177°; C2-N4-C5-O6 88°; N4-C5-O6-C7 69°; C5-O6-C7-O8 -5°; O6-C7-C9-C10 34°; hydrogen bond N20-H···O13 2.24 Å", "delta_e_kcal_per_mol": 3.08}
{"conformer": "5", "shape": "C1-C2-N4-C5 11°; C2-N4-C5-O6 71°; N4-C5-O6-C7 68°; C5-O6-C7-O8 4°; O6-C7-C9-C10 -120°; hydrogen bond N20-H···O13 1.95 Å", "delta_e_kcal_per_mol": 6.01}

CC(=O)NCOC(=O)[C@@H]1CCCO[C@@H](NO)[C@]1(F)C(N)=O:

{"conformer": "1", "shape": "C1-C2-N4-C5 -164°; C2-N4-C5-O6 75°; N4-C5-O6-C7 65°; C5-O6-C7-O8 12°; O6-C7-C9-C10 150°; hydrogen bond N20-H···O3 2.21 Å", "delta_e_kcal_per_mol": 0.00}
{"conformer": "2", "shape": "C1-C2-N4-C5 169°; C2-N4-C5-O6 -61°; N4-C5-O6-C7 -80°; C5-O6-C7-O8 -16°; O6-C7-C9-C10 66°; hydrogen bond O16-H···O3 2.01 Å", "delta_e_kcal_per_mol": 0.04}
{"conformer": "3", "shape": "C1-C2-N4-C5 -167°; C2-N4-C5-O6 76°; N4-C5-O6-C7 62°; C5-O6-C7-O8 9°; O6-C7-C9-C10 168°; hydrogen bond N20-H···O3 2.11 Å", "delta_e_kcal_per_mol": 1.27}
{"conformer": "4", "shape": "C1-C2-N4-C5 13°; C2-N4-C5-O6 77°; N4-C5-O6-C7 73°; C5-O6-C7-O8 -2°; O6-C7-C9-C10 -72°", "delta_e_kcal_per_mol": 5.12}
{"conformer": "5", "shape": "C1-C2-N4-C5 -176°; C2-N4-C5-O6 90°; N4-C5-O6-C7 70°; C5-O6-C7-O8 -2°; O6-C7-C9-C10 -74°", "delta_e_kcal_per_mol": 5.16}